Electron affinities of radicals (calculated, isolated molecules, 298.15 K, ±1.9 kJ/mol)

radical: anion | electron affinity (kJ/mol)
- CC(=S)O[CH]C(N)=O: CC(=S)O[CH-]C(N)=O | 190.4
- CC(=S)OCCC[O]: CC(=S)OCCC[O-] | 208.5
- CC(=S)OCC[O]: CC(=S)OCC[O-] | 228.8
- CC(=S)OCC([NH])=O: CC(=S)OCC([NH-])=O | 307.3
- CC(=S)OCCC([O])=O: CC(=S)OCCC(=O)[O-] | 358.0